## Calculated conformers (isolated molecules, atoms numbered as in the SMILES, hydrogens last, from a machine-learned potential, ±0.4 kJ/mol)

### C#Cc1cccc(/C=C/CO)c1

{"conformer": "1", "shape": "C6-C7-C8-C9 7°; C8-C9-C10-O11 -121°; C9-C10-O11-H21 56°", "relative_energy_kj_per_mol": 0.00}
{"conformer": "2", "shape": "C6-C7-C8-C9 -3°; C8-C9-C10-O11 -119°; C9-C10-O11-H21 56°", "relative_energy_kj_per_mol": 0.04}
{"conformer": "3", "shape": "C6-C7-C8-C9 -172°; C8-C9-C10-O11 -121°; C9-C10-O11-H21 54°", "relative_energy_kj_per_mol": 0.20}
{"conformer": "4", "shape": "C6-C7-C8-C9 -166°; C8-C9-C10-O11 6°; C9-C10-O11-H21 63°", "relative_energy_kj_per_mol": 1.76}

### C#Cc1cccc(/C=C\CO)c1

{"conformer": "1", "shape": "C6-C7-C8-C9 -144°; C8-C9-C10-O11 139°; C9-C10-O11-H21 -62°", "relative_energy_kj_per_mol": 0.00}
{"conformer": "2", "shape": "C6-C7-C8-C9 -38°; C8-C9-C10-O11 -137°; C9-C10-O11-H21 61°", "relative_energy_kj_per_mol": 0.25}
{"conformer": "3", "shape": "C6-C7-C8-C9 -147°; C8-C9-C10-O11 -89°; C9-C10-O11-H21 -52°", "relative_energy_kj_per_mol": 1.71}
{"conformer": "4", "shape": "C6-C7-C8-C9 -145°; C8-C9-C10-O11 147°; C9-C10-O11-H21 -179°", "relative_energy_kj_per_mol": 2.37}
{"conformer": "5", "shape": "C6-C7-C8-C9 -38°; C8-C9-C10-O11 97°; C9-C10-O11-H21 168°", "relative_energy_kj_per_mol": 2.58}